Bond dissociation enthalpy by substituent (calculated, gas phase, 298.15 K, machine-learned potential, ±0.6 kcal/mol)

substituent	molecule	product	bond dissociation enthalpy (kcal/mol)
carboxy	CCCNc1cccc(C(=O)O)c1	CC[CH]Nc1cccc(C(=O)O)c1 + [H]	91.4
chloro	CCCNc1cccc(Cl)c1	CC[CH]Nc1cccc(Cl)c1 + [H]	91.2
isopropyl	CCCNc1cccc(C(C)C)c1	CC[CH]Nc1cccc(C(C)C)c1 + [H]	90.9
formyl	CCCNc1cccc(C=O)c1	CC[CH]Nc1cccc(C=O)c1 + [H]	91.4
hydroxymethyl	CCCNc1cccc(CO)c1	CC[CH]Nc1cccc(CO)c1 + [H]	91.0
acetoxy	CCCNc1cccc(OC(C)=O)c1	CC[CH]Nc1cccc(OC(C)=O)c1 + [H]	91.5
nitro	CCCNc1cccc([N+](=O)[O-])c1	CC[CH]Nc1cccc([N+](=O)[O-])c1 + [H]	91.6
hydroxy	CCCNc1cccc(O)c1	CC[CH]Nc1cccc(O)c1 + [H]	91.6
dimethylamino	CCCNc1cccc(N(C)C)c1	CC[CH]Nc1cccc(N(C)C)c1 + [H]	90.7
acetyl	CCCNc1cccc(C(C)=O)c1	CC[CH]Nc1cccc(C(C)=O)c1 + [H]	90.9
cyclopropyl	CCCNc1cccc(C2CC2)c1	CC[CH]Nc1cccc(C2CC2)c1 + [H]	90.9
trifluoromethyl	CCCNc1cccc(C(F)(F)F)c1	CC[CH]Nc1cccc(C(F)(F)F)c1 + [H]	91.4
vinyl	C=Cc1cccc(NCCC)c1	C=Cc1cccc(N[CH]CC)c1 + [H]	90.9
mercapto	CCCNc1cccc(S)c1	CC[CH]Nc1cccc(S)c1 + [H]	91.2
methylthio	CCCNc1cccc(SC)c1	CC[CH]Nc1cccc(SC)c1 + [H]	91.1
methyl	CCCNc1cccc(C)c1	CC[CH]Nc1cccc(C)c1 + [H]	90.9
ethynyl	C#Cc1cccc(NCCC)c1	C#Cc1cccc(N[CH]CC)c1 + [H]	91.1
aminomethyl	CCCNc1cccc(CN)c1	CC[CH]Nc1cccc(CN)c1 + [H]	90.9
phenyl	CCCNc1cccc(-c2ccccc2)c1	CC[CH]Nc1cccc(-c2ccccc2)c1 + [H]	91.0
ethyl	CCCNc1cccc(CC)c1	CC[CH]Nc1cccc(CC)c1 + [H]	91.0
methoxycarbonyl	CCCNc1cccc(C(=O)OC)c1	CC[CH]Nc1cccc(C(=O)OC)c1 + [H]	91.4
cyano	CCCNc1cccc(C#N)c1	CC[CH]Nc1cccc(C#N)c1 + [H]	91.5
amino	CCCNc1cccc(N)c1	CC[CH]Nc1cccc(N)c1 + [H]	90.8
fluoro	CCCNc1cccc(F)c1	CC[CH]Nc1cccc(F)c1 + [H]	91.2
bromo	CCCNc1cccc(Br)c1	CC[CH]Nc1cccc(Br)c1 + [H]	91.3
methylsulfonyl	CCCNc1cccc(S(C)(=O)=O)c1	CC[CH]Nc1cccc(S(C)(=O)=O)c1 + [H]	91.4
H	CCCNc1ccccc1	CC[CH]Nc1ccccc1 + [H]	90.9
tert-butyl	CCCNc1cccc(C(C)(C)C)c1	CC[CH]Nc1cccc(C(C)(C)C)c1 + [H]	91.0
benzyl	CCCNc1cccc(Cc2ccccc2)c1	CC[CH]Nc1cccc(Cc2ccccc2)c1 + [H]	91.0
methoxy	CCCNc1cccc(OC)c1	CC[CH]Nc1cccc(OC)c1 + [H]	90.8
carbamoyl	CCCNc1cccc(C(N)=O)c1	CC[CH]Nc1cccc(C(N)=O)c1 + [H]	91.1
acetamido	CCCNc1cccc(NC(C)=O)c1	CC[CH]Nc1cccc(NC(C)=O)c1 + [H]	90.9

substituent	molecule	product	bond dissociation enthalpy (kcal/mol)
tert-butyl	COC(CC(C)(C)C)(OC)c1ccc(C#N)cc1	[CH2]OC(CC(C)(C)C)(OC)c1ccc(C#N)cc1 + [H]	96.2
vinyl	C=CCC(OC)(OC)c1ccc(C#N)cc1	[CH2]OC(CC=C)(OC)c1ccc(C#N)cc1 + [H]	97.3
ethynyl	C#CCC(OC)(OC)c1ccc(C#N)cc1	C#CCC(O[CH2])(OC)c1ccc(C#N)cc1 + [H]	97.6
methylthio	COC(CSC)(OC)c1ccc(C#N)cc1	[CH2]OC(CSC)(OC)c1ccc(C#N)cc1 + [H]	97.4
H	COC(C)(OC)c1ccc(C#N)cc1	[CH2]OC(C)(OC)c1ccc(C#N)cc1 + [H]	96.7
trifluoromethyl	COC(CC(F)(F)F)(OC)c1ccc(C#N)cc1	[CH2]OC(CC(F)(F)F)(OC)c1ccc(C#N)cc1 + [H]	97.4